Vibrations (calculated, gas phase, harmonic):

**C[C@H]([C@H](O)C(=O)Nc1cn[nH]c1)N1CC[C@H]2c3ocnc3C[C@H]2C1, C16H21N5O3**

Frequencies (harmonic, cm-1): 18, 22, 29, 49, 65, 84, 97, 113, 126, 147, 176, 202, 225, 230, 242, 255, 278, 302, 349, 354, 386, 398, 422, 430, 474, 498, 510, 514, 575, 590, 600, 618, 637, 651, 653, 686, 695, 707, 734, 742, 757, 815, 819, 830, 845, 847, 854, 894, 910, 932, 945, 947, 974, 984, 988, 1009, 1026, 1034, 1058, 1067, 1086, 1098, 1108, 1122, 1136, 1144, 1149, 1161, 1162, 1181, 1212, 1225, 1237, 1244, 1255, 1262, 1273, 1289, 1298, 1303, 1326, 1330, 1334, 1341, 1346, 1363, 1364, 1378, 1382, 1399, 1401, 1418, 1425, 1431, 1436, 1450, 1495, 1496, 1498, 1504, 1510, 1515, 1523, 1530, 1587, 1646, 1694, 1734, 2971, 2984, 3015, 3031, 3037, 3042, 3044, 3051, 3055, 3066, 3086, 3097, 3100, 3115, 3149, 3250, 3283, 3310, 3551, 3605, 3691
Zero-point energy: 985.4 kJ/mol
Entropy at 298.15 K (vibrations below 60 cm^-1 counted as 60): 622.7 J/(mol K)
Rotational constants (GHz): 0.842, 0.080, 0.079

**C[C@H]([C@H](O)C(=O)Nc1cn[nH]c1)N1CC[C@H]2c3ocnc3C[C@@H]2C1, C16H21N5O3**

Frequencies (harmonic, cm-1): 20, 25, 35, 60, 65, 88, 108, 126, 135, 159, 175, 214, 232, 249, 263, 266, 276, 310, 337, 354, 366, 385, 426, 453, 469, 496, 510, 515, 531, 574, 598, 621, 638, 640, 653, 671, 694, 711, 736, 742, 786, 813, 814, 830, 833, 848, 850, 898, 920, 935, 945, 950, 976, 983, 999, 1026, 1030, 1056, 1066, 1068, 1088, 1099, 1113, 1129, 1140, 1143, 1150, 1160, 1164, 1173, 1198, 1208, 1242, 1251, 1256, 1268, 1273, 1292, 1293, 1320, 1330, 1331, 1341, 1345, 1356, 1364, 1368, 1382, 1389, 1402, 1406, 1418, 1427, 1432, 1439, 1451, 1494, 1495, 1496, 1498, 1502, 1513, 1516, 1518, 1587, 1646, 1658, 1733, 2955, 2964, 2970, 3019, 3026, 3034, 3036, 3045, 3046, 3072, 3088, 3099, 3106, 3117, 3149, 3249, 3284, 3310, 3548, 3604, 3693
Zero-point energy: 985.5 kJ/mol
Entropy at 298.15 K (vibrations below 60 cm^-1 counted as 60): 618.7 J/(mol K)
Rotational constants (GHz): 0.740, 0.081, 0.078

**C[C@H]([C@H](O)C(=O)Nc1cn[nH]c1)N1CC[C@@H]2c3ocnc3C[C@H]2C1, C16H21N5O3**

Frequencies (harmonic, cm-1): 20, 22, 36, 59, 64, 88, 101, 126, 148, 157, 166, 203, 232, 246, 262, 269, 286, 308, 349, 353, 370, 392, 421, 441, 467, 497, 512, 515, 520, 576, 599, 617, 635, 640, 652, 670, 694, 710, 739, 742, 789, 812, 815, 831, 833, 847, 853, 894, 920, 936, 945, 960, 973, 983, 1002, 1012, 1028, 1058, 1066, 1068, 1088, 1101, 1110, 1134, 1137, 1142, 1149, 1160, 1167, 1183, 1196, 1202, 1242, 1251, 1258, 1268, 1274, 1291, 1294, 1322, 1330, 1334, 1337, 1344, 1355, 1363, 1369, 1381, 1385, 1398, 1411, 1420, 1426, 1432, 1439, 1451, 1493, 1495, 1496, 1498, 1502, 1512, 1515, 1519, 1586, 1646, 1658, 1733, 2948, 2963, 2974, 3020, 3025, 3034, 3037, 3045, 3046, 3075, 3086, 3098, 3106, 3117, 3149, 3250, 3284, 3310, 3550, 3606, 3695
Zero-point energy: 985.4 kJ/mol
Entropy at 298.15 K (vibrations below 60 cm^-1 counted as 60): 618.8 J/(mol K)
Rotational constants (GHz): 0.835, 0.079, 0.078

**C[C@H]([C@H](O)C[C@H]1NCC[C@@H](Br)S1)N1CCCOC1, C12H23BrN2O2S**

Frequencies (harmonic, cm-1): 21, 27, 49, 68, 72, 86, 121, 171, 174, 183, 216, 228, 244, 258, 276, 287, 301, 313, 381, 389, 393, 427, 438, 470, 482, 512, 529, 544, 583, 622, 656, 670, 720, 739, 781, 805, 846, 883, 894, 917, 919, 927, 940, 983, 1000, 1010, 1020, 1040, 1061, 1082, 1095, 1104, 1122, 1130, 1141, 1150, 1163, 1170, 1190, 1207, 1211, 1228, 1240, 1254, 1265, 1272, 1291, 1306, 1321, 1328, 1340, 1348, 1352, 1366, 1372, 1379, 1386, 1392, 1395, 1404, 1411, 1422, 1448, 1459, 1471, 1475, 1478, 1491, 1503, 1504, 1507, 1512, 1522, 1531, 2898, 2953, 2983, 2988, 3019, 3031, 3033, 3042, 3043, 3047, 3052, 3080, 3093, 3095, 3103, 3104, 3106, 3111, 3116, 3121, 3129, 3532, 3643
Zero-point energy: 937.5 kJ/mol
Entropy at 298.15 K (vibrations below 60 cm^-1 counted as 60): 587.9 J/(mol K)
Rotational constants (GHz): 0.600, 0.112, 0.105

**C[C@H]([C@@H](O)C[C@H]1NCC[C@H](Br)S1)N1CCCOC1, C12H23BrN2O2S**

Frequencies (harmonic, cm-1): 31, 38, 57, 61, 88, 103, 107, 167, 184, 205, 234, 263, 267, 278, 294, 297, 309, 337, 346, 366, 382, 412, 420, 439, 461, 475, 503, 520, 537, 599, 640, 668, 700, 713, 794, 808, 860, 887, 901, 914, 920, 938, 942, 980, 991, 1006, 1015, 1056, 1072, 1073, 1096, 1100, 1110, 1128, 1138, 1140, 1157, 1172, 1186, 1197, 1218, 1227, 1238, 1245, 1249, 1266, 1278, 1303, 1313, 1330, 1343, 1344, 1363, 1370, 1372, 1379, 1389, 1395, 1396, 1401, 1410, 1424, 1433, 1445, 1465, 1477, 1481, 1493, 1500, 1503, 1507, 1516, 1520, 1523, 2900, 2942, 2985, 3008, 3031, 3033, 3038, 3044, 3046, 3053, 3054, 3088, 3100, 3101, 3102, 3107, 3107, 3108, 3118, 3129, 3131, 3461, 3850
Zero-point energy: 937.4 kJ/mol
Entropy at 298.15 K (vibrations below 60 cm^-1 counted as 60): 582.5 J/(mol K)
Rotational constants (GHz): 0.489, 0.188, 0.155

**C[C@H]([C@H](O)CCO)[Si](C)(C)c1nc[nH]c1S, C10H20N2O2SSi**

Frequencies (harmonic, cm-1): 15, 29, 48, 75, 96, 116, 135, 150, 169, 183, 187, 195, 199, 207, 213, 226, 243, 255, 301, 322, 347, 363, 418, 427, 456, 484, 507, 551, 567, 578, 656, 664, 689, 698, 710, 737, 761, 789, 830, 833, 852, 859, 888, 933, 952, 963, 979, 996, 1032, 1038, 1055, 1117, 1127, 1134, 1164, 1191, 1204, 1210, 1247, 1259, 1288, 1289, 1295, 1323, 1329, 1380, 1385, 1402, 1412, 1444, 1454, 1456, 1461, 1468, 1470, 1475, 1489, 1500, 1505, 1524, 1529, 1536, 2673, 2975, 2989, 3015, 3027, 3028, 3033, 3050, 3073, 3096, 3102, 3110, 3115, 3116, 3120, 3122, 3261, 3549, 3659, 3728
Zero-point energy: 782.8 kJ/mol
Entropy at 298.15 K (vibrations below 60 cm^-1 counted as 60): 592.4 J/(mol K)
Rotational constants (GHz): 0.602, 0.274, 0.236